Conformers of CSC/C=C/C(=O)CO, computed (gas phase, atoms numbered as in the SMILES, hydrogens last, machine-learned potential, ±0.004 eV)

conformer: shape | ΔE (eV)
1: C1-S2-C3-C4 68°; S2-C3-C4-C5 -112°; C4-C5-C6-O7 179°; C5-C6-C8-O9 180°; C6-C8-O9-H19 0°; hydrogen bond O9-H···O7 1.99 Å | 0.000
2: C1-S2-C3-C4 -67°; S2-C3-C4-C5 113°; C4-C5-C6-O7 4°; C5-C6-C8-O9 -180°; C6-C8-O9-H19 0°; hydrogen bond O9-H···O7 2.02 Å | 0.010
3: C1-S2-C3-C4 -70°; S2-C3-C4-C5 -113°; C4-C5-C6-O7 0°; C5-C6-C8-O9 -179°; C6-C8-O9-H19 -1°; hydrogen bond O9-H···O7 2.02 Å | 0.069
4: C1-S2-C3-C4 77°; S2-C3-C4-C5 117°; C4-C5-C6-O7 -180°; C5-C6-C8-O9 179°; C6-C8-O9-H19 1°; hydrogen bond O9-H···O7 1.99 Å | 0.080
5: C1-S2-C3-C4 -169°; S2-C3-C4-C5 -116°; C4-C5-C6-O7 178°; C5-C6-C8-O9 -180°; C6-C8-O9-H19 0°; hydrogen bond O9-H···O7 1.99 Å | 0.082